**Proton affinities, calculated (isolated molecules, 298.15 K, ±0.5 kcal/mol)**

**CC(=O)c1ccnc(C#N)n1**

ion formed: atom | proton affinity (kcal/mol)
CC(=O)c1ccnc(C#N)[nH+]1: N | 200.0
CC(=O)c1cc[nH+]c(C#N)n1: N | 197.5
CC(=[OH+])c1ccnc(C#N)n1: O | 190.2
CC(=O)c1ccnc(C#[NH+])n1: N | 185.5

**CC(=O)c1ccnc(S(C)(=O)=O)n1**

CC(=O)c1ccnc(S(C)(=O)=O)[nH+]1: N | 208.8
CC(=O)c1cc[nH+]c(S(C)(=O)=O)n1: N | 207.4
CC(=O)c1ccnc(S(C)(=O)=[OH+])n1: O | 196.9
CC(=[OH+])c1ccnc(S(C)(=O)=O)n1: O | 195.0